Bond dissociation enthalpy by substituent (calculated, gas phase, 298.15 K, machine-learned potential, ±0.02 eV)

substituent	molecule	product	bond dissociation enthalpy (eV)
4-cyanophenyl	N#Cc1ccc(CCC(N)=O)cc1	N#Cc1ccc([CH]CC(N)=O)cc1 + [H]	3.852
methylthio	CSCCC(N)=O	CS[CH]CC(N)=O + [H]	3.988
formyl	NC(=O)CCC=O	NC(=O)C[CH]C=O + [H]	3.910
methoxy	COCCC(N)=O	CO[CH]CC(N)=O + [H]	4.147
cyanomethyl	N#CCCCC(N)=O	N#CC[CH]CC(N)=O + [H]	4.391
amino	NCCC(N)=O	N[CH]CC(N)=O + [H]	4.005
2-oxopropyl	CC(=O)CCCC(N)=O	CC(=O)C[CH]CC(N)=O + [H]	4.266
silyl	NC(=O)CC[SiH3]	NC(=O)C[CH][SiH3] + [H]	4.193

substituent	molecule	product	bond dissociation enthalpy (eV)
acetamido	CC(=O)Nc1ccccc1C=O	CC(=O)Nc1cc[c]cc1C=O + [H]	4.941
ethynyl	C#Cc1ccccc1C=O	C#Cc1cc[c]cc1C=O + [H]	4.905
hydroxymethyl	O=Cc1ccccc1CO	O=Cc1c[c]ccc1CO + [H]	4.918
acetoxy	CC(=O)Oc1ccccc1C=O	CC(=O)Oc1cc[c]cc1C=O + [H]	4.934
acetyl	CC(=O)c1ccccc1C=O	CC(=O)c1cc[c]cc1C=O + [H]	4.899
amino	Nc1ccccc1C=O	Nc1cc[c]cc1C=O + [H]	4.953
carboxy	O=Cc1ccccc1C(=O)O	O=Cc1c[c]ccc1C(=O)O + [H]	4.899
H	benzaldehyde (O=Cc1ccccc1)	O=Cc1c[c]ccc1 + [H]	4.895